Calculated conformers (gas phase, atoms numbered as in the SMILES, hydrogens last, ±0.004 eV):

N#Cc1ccc(C=C=Cc2ccccc2)cc1

{"conformer": "1", "shape": "C5-C6-C7-C8 -178°; C8-C9-C10-C11 1°", "relative_energy_ev": 0.000}
{"conformer": "2", "shape": "C5-C6-C7-C8 176°; C8-C9-C10-C11 0°", "relative_energy_ev": 0.002}

C=CO[C@H](/C=C/CCl)[C@H]1CO1

{"conformer": "1", "shape": "C1-C2-O3-C4 9°; C2-O3-C4-C5 -83°; O3-C4-C5-C6 -3°; C5-C6-C7-Cl8 -116°; O3-C4-C9-C10 91°", "relative_energy_ev": 0.000}
{"conformer": "2", "shape": "C1-C2-O3-C4 8°; C2-O3-C4-C5 -82°; O3-C4-C5-C6 -7°; C5-C6-C7-Cl8 -116°; O3-C4-C9-C10 -152°", "relative_energy_ev": 0.007}
{"conformer": "3", "shape": "C1-C2-O3-C4 -5°; C2-O3-C4-C5 -164°; O3-C4-C5-C6 126°; C5-C6-C7-Cl8 -116°; O3-C4-C9-C10 -175°", "relative_energy_ev": 0.018}
{"conformer": "4", "shape": "C1-C2-O3-C4 -2°; C2-O3-C4-C5 -156°; O3-C4-C5-C6 2°; C5-C6-C7-Cl8 114°; O3-C4-C9-C10 96°", "relative_energy_ev": 0.023}
{"conformer": "5", "shape": "C1-C2-O3-C4 0°; C2-O3-C4-C5 -78°; O3-C4-C5-C6 129°; C5-C6-C7-Cl8 -120°; O3-C4-C9-C10 -16°", "relative_energy_ev": 0.027}

C=CO[C@H](/C=C/CCl)[C@@H]1CO1

{"conformer": "1", "shape": "C1-C2-O3-C4 0°; C2-O3-C4-C5 -79°; O3-C4-C5-C6 -139°; C5-C6-C7-Cl8 -119°; O3-C4-C9-C10 -92°", "relative_energy_ev": 0.000}
{"conformer": "2", "shape": "C1-C2-O3-C4 10°; C2-O3-C4-C5 -84°; O3-C4-C5-C6 -5°; C5-C6-C7-Cl8 -118°; O3-C4-C9-C10 17°", "relative_energy_ev": 0.003}
{"conformer": "3", "shape": "C1-C2-O3-C4 0°; C2-O3-C4-C5 -76°; O3-C4-C5-C6 143°; C5-C6-C7-Cl8 0°; O3-C4-C9-C10 -93°", "relative_energy_ev": 0.005}
{"conformer": "4", "shape": "C1-C2-O3-C4 0°; C2-O3-C4-C5 -158°; O3-C4-C5-C6 4°; C5-C6-C7-Cl8 -117°; O3-C4-C9-C10 -112°", "relative_energy_ev": 0.008}
{"conformer": "5", "shape": "C1-C2-O3-C4 -158°; C2-O3-C4-C5 -161°; O3-C4-C5-C6 3°; C5-C6-C7-Cl8 -117°; O3-C4-C9-C10 -99°", "relative_energy_ev": 0.017}

C=CO[C@H](/C=C\CCl)[C@H]1CO1

{"conformer": "1", "shape": "C1-C2-O3-C4 2°; C2-O3-C4-C5 -74°; O3-C4-C5-C6 156°; C5-C6-C7-Cl8 -105°; O3-C4-C9-C10 104°", "relative_energy_ev": 0.000}
{"conformer": "2", "shape": "C1-C2-O3-C4 -2°; C2-O3-C4-C5 -156°; O3-C4-C5-C6 157°; C5-C6-C7-Cl8 -125°; O3-C4-C9-C10 106°", "relative_energy_ev": 0.060}
{"conformer": "3", "shape": "C1-C2-O3-C4 2°; C2-O3-C4-C5 -76°; O3-C4-C5-C6 141°; C5-C6-C7-Cl8 -119°; O3-C4-C9-C10 -150°", "relative_energy_ev": 0.060}
{"conformer": "4", "shape": "C1-C2-O3-C4 1°; C2-O3-C4-C5 -72°; O3-C4-C5-C6 -39°; C5-C6-C7-Cl8 113°; O3-C4-C9-C10 -19°", "relative_energy_ev": 0.075}
{"conformer": "5", "shape": "C1-C2-O3-C4 5°; C2-O3-C4-C5 -74°; O3-C4-C5-C6 -45°; C5-C6-C7-Cl8 -116°; O3-C4-C9-C10 -147°", "relative_energy_ev": 0.080}